## Bond lengths and angles, computed (gas phase, atoms numbered as in the SMILES, hydrogens last)

### CS(=O)(=O)CC(=O)Nc1cccc(O)c1

| bond | length (Å) |
| --- | --- |
| C1-S2 | 1.762 |
| S2=O3 | 1.429 |
| S2=O4 | 1.440 |
| S2-C5 | 1.779 |
| C5-C6 | 1.526 |
| C6=O7 | 1.217 |
| C6-N8 | 1.355 |
| N8-C9 | 1.407 |
| C9:C10 | 1.395 |
| C10:C11 | 1.387 |
| C11:C12 | 1.388 |
| C12:C13 | 1.389 |
| C13-O14 | 1.362 |
| C13:C15 | 1.392 |
| C15:C9 | 1.393 |

| angle | value (degrees) |
| --- | --- |
| C1-S2-O3 | 108.9 |
| C1-S2-O4 | 108.2 |
| C1-S2-C5 | 103.7 |
| O3-S2-O4 | 119.7 |
| O3-S2-C5 | 107.8 |
| O4-S2-C5 | 107.4 |
| S2-C5-C6 | 115.9 |
| C5-C6-O7 | 119.7 |
| C5-C6-N8 | 114.4 |
| O7-C6-N8 | 125.9 |
| C6-N8-C9 | 128.1 |
| N8-C9-C10 | 116.8 |
| N8-C9-C15 | 122.8 |
| C10-C9-C15 | 120.4 |

### C#CC[C@@H]1N[C@@H]1C(F)F

| bond | length (Å) |
| --- | --- |
| C1#C2 | 1.205 |
| C2-C3 | 1.462 |
| C3-C4 | 1.510 |
| C4-N5 | 1.464 |
| N5-C6 | 1.467 |
| C6-C7 | 1.492 |
| C7-F8 | 1.358 |
| C7-F9 | 1.362 |
| C6-C4 | 1.478 |

| angle | value (degrees) |
| --- | --- |
| C1-C2-C3 | 178.3 |
| C2-C3-C4 | 111.1 |
| C3-C4-N5 | 116.8 |
| C3-C4-C6 | 123.1 |
| N5-C4-C6 | 59.8 |
| C4-N5-C6 | 60.6 |
| N5-C6-C7 | 114.8 |
| N5-C6-C4 | 59.6 |
| C7-C6-C4 | 121.8 |
| C6-C7-F8 | 109.7 |
| C6-C7-F9 | 109.9 |
| F8-C7-F9 | 106.8 |

### CS(=O)(=O)[C@@H]1CC[C@@H](N(O)/C=C/c2cnoc2)C[C@@H]2[C@H]1SC[C@@H]2F

| bond | length (Å) |
| --- | --- |
| C1-S2 | 1.765 |
| S2=O3 | 1.435 |
| S2=O4 | 1.437 |
| S2-C5 | 1.804 |
| C5-C6 | 1.538 |
| C6-C7 | 1.527 |
| C7-C8 | 1.519 |
| C8-N9 | 1.471 |
| N9-O10 | 1.425 |
| N9-C11 | 1.401 |
| C11=C12 | 1.338 |
| C12-C13 | 1.460 |
| C13:C14 | 1.426 |
| C14:N15 | 1.306 |
| N15:O16 | 1.390 |
| O16:C17 | 1.342 |
| C8-C18 | 1.528 |
| C18-C19 | 1.529 |
| C19-C20 | 1.532 |
| C20-S21 | 1.850 |
| S21-C22 | 1.814 |
| C22-C23 | 1.514 |
| C23-F24 | 1.386 |
| C20-C5 | 1.530 |
| C17:C13 | 1.359 |
| C23-C19 | 1.523 |

| angle | value (degrees) |
| --- | --- |
| C1-S2-O3 | 107.1 |
| C1-S2-O4 | 108.2 |
| C1-S2-C5 | 106.5 |
| O3-S2-O4 | 119.8 |
| O3-S2-C5 | 107.0 |
| O4-S2-C5 | 107.5 |
| S2-C5-C6 | 105.4 |
| S2-C5-C20 | 111.3 |
| C6-C5-C20 | 114.2 |
| C5-C6-C7 | 113.1 |
| C6-C7-C8 | 115.2 |
| C7-C8-N9 | 109.0 |
| C7-C8-C18 | 114.4 |
| N9-C8-C18 | 112.2 |

### CS(=O)(=O)[C@@H]1CC[C@@H](N(O)/C=C\c2cnoc2)C[C@H]2[C@@H]1SC[C@H]2F

| bond | length (Å) |
| --- | --- |
| C1-S2 | 1.766 |
| S2=O3 | 1.438 |
| S2=O4 | 1.436 |
| S2-C5 | 1.796 |
| C5-C6 | 1.531 |
| C6-C7 | 1.528 |
| C7-C8 | 1.532 |
| C8-N9 | 1.469 |
| N9-O10 | 1.435 |
| N9-C11 | 1.425 |
| C11=C12 | 1.336 |
| C12-C13 | 1.458 |
| C13:C14 | 1.427 |
| C14:N15 | 1.305 |
| N15:O16 | 1.398 |
| O16:C17 | 1.338 |
| C8-C18 | 1.534 |
| C18-C19 | 1.530 |
| C19-C20 | 1.534 |
| C20-S21 | 1.846 |
| S21-C22 | 1.817 |
| C22-C23 | 1.515 |
| C23-F24 | 1.387 |
| C20-C5 | 1.528 |
| C17:C13 | 1.359 |
| C23-C19 | 1.526 |

| angle | value (degrees) |
| --- | --- |
| C1-S2-O3 | 107.8 |
| C1-S2-O4 | 107.9 |
| C1-S2-C5 | 106.0 |
| O3-S2-O4 | 119.5 |
| O3-S2-C5 | 106.3 |
| O4-S2-C5 | 108.7 |
| S2-C5-C6 | 106.7 |
| S2-C5-C20 | 113.0 |
| C6-C5-C20 | 114.8 |
| C5-C6-C7 | 114.2 |
| C6-C7-C8 | 116.4 |
| C7-C8-N9 | 110.3 |
| C7-C8-C18 | 112.8 |
| N9-C8-C18 | 110.1 |